## Acidities (computed, gas phase, 298.15 K, from a machine-learned potential, ±1.9 kJ/mol)

### O=C(O)CC1CC1CCO

ion formed: atom | deprotonation enthalpy (kJ/mol)
O=C([O-])CC1CC1CCO: O | 1400.0
O=C(O)[CH-]C1CC1CCO: C | 1491.6

### O=C(O)CC1CC1S

O=C(O)CC1CC1[S-]: S | 1421.9
O=C([O-])CC1CC1S: O | 1424.7
O=C(O)[CH-]C1CC1S: C | 1512.3

### O=C(O)CC1CC1[SiH3]

O=C([O-])CC1CC1[SiH3]: O | 1430.3
O=C(O)[CH-]C1CC1[SiH3]: C | 1518.6

### O=C(O)CC1CC1c1ccc(Cl)cc1

O=C([O-])CC1CC1c1ccc(Cl)cc1: O | 1415.7
O=C(O)[CH-]C1CC1c1ccc(Cl)cc1: C | 1503.2

### formylcyclopropane (O=CC1CC1)

O=C[C-]1CC1: C | 1584.3

### O=CC1CC1CCl

O=C[C-]1CC1CCl: C | 1540.2

### O=CC1CC1c1ccc([N+](=O)[O-])cc1

O=C[C-]1CC1c1ccc([N+](=O)[O-])cc1: C | 1512.2